Calculated geometry (gas phase, Å, at the energy minimum):

**CC(=O)OCC#CCN(C)C, C8H13NO2**

24
C8H13NO2
H -2.1504 -0.3497 1.3099
H 2.9317 1.9624 -1.5842
O 1.0701 1.9829 0.8232
H 1.6076 0.1679 2.3339
H 2.5135 3.4519 -0.7102
C 0.8782 -1.0291 0.7699
C -2.8612 -0.8841 0.6652
C 2.1266 1.6565 0.3507
C 1.9818 -0.3952 1.4812
H -1.2287 0.6705 -0.7753
H -1.5148 -2.9994 -0.1240
N -2.3194 -1.1601 -0.6548
H -3.1382 -1.8192 1.1503
H -2.8689 0.6799 -1.4545
H -3.7560 -0.2736 0.5590
O 2.7332 0.4818 0.6260
H -0.8734 -2.3058 -1.6050
H -1.5684 -0.1453 -2.3186
C -0.0242 -1.5451 0.1565
C 2.9408 2.4604 -0.6163
H 2.7009 -1.1359 1.8186
C -1.9695 0.0794 -1.3308
H 3.9739 2.5179 -0.2831
C -1.1852 -2.0689 -0.5873

Rotational constants (GHz): 1.883, 0.547, 0.489

**O=C(O)[C@]1(/C=N/c2cccnn2)CC[C@H]1CO, C11H13N3O3**

30
C11H13N3O3
H 2.9307 -0.1350 4.6460
H 1.0265 -1.5282 -2.8720
C 0.4974 1.0737 -2.6837
H -1.2863 -1.2168 -3.6681
H 0.4373 -2.0357 -1.2683
C 0.2600 -1.3817 -2.1174
C 0.9331 0.6601 4.4493
C 0.5014 0.4432 -0.2623
O 0.5437 2.3341 -2.2040
H -1.7961 -2.2767 -2.3366
H -3.1739 -0.8168 -0.6711
N -0.0945 0.5352 2.4044
H -1.6389 -1.2400 0.0809
H -2.0078 0.6849 -2.2543
H 0.8377 0.9794 5.4770
O -2.2963 0.7107 0.3618
C -2.1730 -0.4418 -0.4433
H 2.9732 -0.8343 2.2102
C 2.1289 -0.3380 2.6644
C -1.4901 -0.1376 -1.7625
C -1.2051 -1.4010 -2.6005
H -1.6851 0.6528 1.1120
C 0.0864 0.0721 -1.6393
O 0.7151 0.8152 -3.8383
C 0.9940 -0.0456 1.8981
N 0.9179 -0.4403 0.5593
H 0.7530 2.9003 -2.9577
N -0.1272 0.8916 3.6901
C 2.0973 0.0403 3.9818
H 0.3405 1.4760 0.0441

Rotational constants (GHz): 0.919, 0.281, 0.261

**O=C(O)[C@]1(/C=N/c2cccnn2)CC[C@@H]1CO, C11H13N3O3**

30
C11H13N3O3
O 0.1486 0.1707 2.6358
H -1.2895 -2.6073 2.6011
H 4.4261 2.9476 -2.9569
C 2.0285 1.3818 -0.5873
H -2.5196 1.3021 -0.4067
C -2.5406 -0.8985 -0.9508
C 3.7749 2.4818 -2.2315
H -0.6260 -2.0462 -0.5837
H 5.3347 1.9268 -0.8478
H -2.4156 -3.4643 0.2271
H -0.2096 0.4824 -1.2969
H -2.1752 -0.6498 -1.9446
O -1.1831 -3.1282 1.8014
H -3.2609 0.2208 0.7965
H 0.7620 0.4513 1.9158
H -3.4891 -1.4233 -1.0490
C -1.0159 -0.1649 2.0984
N 1.6042 1.9580 -1.7062
N 1.0670 0.8139 0.2769
H 3.6511 0.8753 0.7323
C 4.2764 1.9111 -1.0607
C -1.4769 -1.5947 -0.0736
C -2.0989 -2.6255 0.8497
C -1.1408 -0.1901 0.5789
O -1.9550 -0.4758 2.7924
C -2.5090 0.3001 0.0164
H -2.9835 -2.2142 1.3371
C -0.0371 0.4106 -0.2220
N 2.4829 2.5080 -2.5413
C 3.3698 1.3403 -0.2007

Rotational constants (GHz): 1.011, 0.245, 0.226

**O=C(O)[C@]1(/C=N\c2cccnn2)CC[C@@H]1CO, C11H13N3O3**

30
C11H13N3O3
H -0.4742 1.7634 0.2936
H 3.6869 1.1100 -0.5886
O 3.7418 -0.9148 -1.0131
C -1.9294 -1.1141 -0.0478
N -0.8098 -1.8858 -0.3526
C -4.1283 0.3149 0.3854
H -0.9778 0.6797 -1.7791
C -3.9448 -0.8368 1.1612
N -2.1730 -0.0151 -0.7565
H 3.3511 -0.6098 -1.8394
H -4.9955 0.9474 0.5071
N -3.2751 0.7079 -0.5451
C 2.1356 0.0981 0.5023
C -2.8199 -1.5828 0.9313
O -0.2093 0.9953 -2.3276
C 0.8371 0.0339 -0.3717
H 1.9352 2.2583 0.6793
H 1.7064 1.4634 2.2518
C 0.9413 0.6611 -1.7705
C 0.1674 0.9744 0.6759
H -0.3804 0.3976 1.4203
H 2.0810 -0.7477 1.1928
H 1.1263 -2.0730 -0.8471
H -4.6773 -1.1227 1.9012
C 3.5222 0.1475 -0.1042
C 1.5700 1.3608 1.1786
H 4.2546 0.0415 0.6973
H -2.5963 -2.4972 1.4593
O 1.9893 0.8226 -2.3492
C 0.3450 -1.3778 -0.5451

Rotational constants (GHz): 1.038, 0.306, 0.291